**Calculated electron affinities of radicals (isolated molecules, 298.15 K, ±2 kJ/mol)**

radical: anion, electron affinity (kJ/mol)
Clc1ccc2c(c1)[N]C=C2Br: Clc1ccc2c(Br)c[n-]c2c1, 281.5